Computed tautomers (isolated molecules, 298.15 K, machine-learned potential, ±0.7 kcal/mol):

{"tautomer_a": "NC(=O)C1CN(Cc2ccccc2)CCO1", "tautomer_b": "NC(O)=C1CN(Cc2ccccc2)CCO1", "delta_h_a_to_b_kcal_per_mol": 25.9, "delta_g_a_to_b_kcal_per_mol": 25.9, "b_at_equilibrium": "<1"}
{"tautomer_a": "NC(=O)C1CN(Cc2ccccc2)CCO1", "tautomer_b": "N=C(O)C1CN(Cc2ccccc2)CCO1", "delta_h_a_to_b_kcal_per_mol": 12.9, "delta_g_a_to_b_kcal_per_mol": 13.3, "b_at_equilibrium": "<1"}
{"tautomer_a": "Cc1ccc(C=CC=C=O)cc1", "tautomer_b": "Cc1ccc(C=CC#CO)cc1", "delta_h_a_to_b_kcal_per_mol": 31.3, "delta_g_a_to_b_kcal_per_mol": 29.8, "b_at_equilibrium": "<1"}